Vibrations, calculated (isolated molecules, harmonic):

NCCC(O)CCN, C5H14N2O

Frequencies (harmonic, cm-1): 59, 71, 128, 172, 220, 270, 290, 306, 309, 397, 475, 495, 561, 728, 787, 855, 869, 883, 910, 950, 973, 1009, 1042, 1088, 1108, 1113, 1140, 1174, 1209, 1252, 1285, 1321, 1338, 1359, 1368, 1385, 1409, 1425, 1431, 1467, 1478, 1491, 1513, 1521, 1655, 1663, 2973, 3005, 3022, 3025, 3032, 3067, 3076, 3080, 3089, 3498, 3502, 3582, 3590, 3632
Zero-point energy: 533.1 kJ/mol
Entropy at 298.15 K (vibrations below 60 cm^-1 counted as 60): 400.9 J/(mol K)
Rotational constants (GHz): 4.384, 0.971, 0.905

CCO[C@@H]1N[C@@H](C(=O)Nc2ccccc2)CC[C@H]1C(N)=O, C15H21N3O3

Frequencies (harmonic, cm-1): 22, 28, 37, 48, 60, 63, 72, 83, 126, 158, 171, 181, 208, 231, 257, 262, 269, 307, 330, 342, 351, 394, 414, 453, 460, 480, 518, 568, 577, 578, 625, 636, 673, 699, 716, 733, 754, 768, 794, 821, 833, 849, 864, 867, 896, 922, 924, 947, 961, 983, 985, 1005, 1015, 1038, 1049, 1059, 1078, 1083, 1108, 1112, 1127, 1142, 1165, 1172, 1182, 1191, 1198, 1210, 1238, 1248, 1269, 1271, 1299, 1306, 1326, 1337, 1346, 1356, 1359, 1381, 1394, 1404, 1409, 1428, 1439, 1478, 1489, 1493, 1494, 1506, 1508, 1534, 1537, 1576, 1628, 1642, 1654, 1744, 1748, 3004, 3016, 3022, 3041, 3044, 3049, 3058, 3060, 3093, 3118, 3130, 3134, 3167, 3185, 3194, 3209, 3251, 3469, 3549, 3610, 3751
Zero-point energy: 934.4 kJ/mol
Entropy at 298.15 K (vibrations below 60 cm^-1 counted as 60): 621.5 J/(mol K)
Rotational constants (GHz): 0.488, 0.159, 0.141

CCO[C@@H]1N[C@H](C(=O)Nc2ccccc2)CC[C@@H]1C(N)=O, C15H21N3O3

Frequencies (harmonic, cm-1): 23, 30, 38, 43, 56, 66, 70, 89, 112, 181, 190, 201, 232, 248, 260, 268, 282, 318, 336, 358, 364, 385, 414, 461, 476, 487, 516, 529, 553, 595, 604, 625, 669, 698, 713, 730, 767, 782, 797, 822, 844, 846, 852, 874, 897, 921, 934, 951, 973, 984, 1005, 1008, 1015, 1034, 1051, 1075, 1078, 1097, 1108, 1134, 1138, 1161, 1168, 1172, 1176, 1190, 1198, 1228, 1229, 1252, 1270, 1288, 1300, 1317, 1324, 1326, 1343, 1351, 1357, 1372, 1392, 1395, 1412, 1440, 1456, 1478, 1488, 1493, 1496, 1510, 1518, 1534, 1536, 1576, 1632, 1642, 1654, 1749, 1750, 2970, 3000, 3001, 3025, 3050, 3061, 3069, 3070, 3088, 3126, 3131, 3135, 3166, 3185, 3194, 3209, 3251, 3427, 3549, 3598, 3736
Zero-point energy: 935.6 kJ/mol
Entropy at 298.15 K (vibrations below 60 cm^-1 counted as 60): 616.4 J/(mol K)
Rotational constants (GHz): 0.514, 0.159, 0.134

CCO[C@@H]1N[C@H](C(=O)Nc2ccccc2)CC[C@H]1C(N)=O, C15H21N3O3

Frequencies (harmonic, cm-1): 22, 24, 30, 40, 56, 64, 69, 82, 117, 150, 168, 198, 212, 238, 259, 261, 293, 323, 334, 370, 397, 405, 413, 453, 466, 486, 514, 524, 552, 573, 599, 625, 648, 667, 698, 717, 764, 767, 795, 824, 833, 849, 866, 869, 910, 922, 937, 954, 973, 985, 1006, 1014, 1015, 1029, 1051, 1078, 1100, 1108, 1122, 1123, 1144, 1158, 1162, 1168, 1173, 1191, 1194, 1198, 1232, 1258, 1266, 1270, 1301, 1303, 1324, 1331, 1343, 1357, 1367, 1377, 1388, 1391, 1410, 1431, 1443, 1476, 1479, 1493, 1494, 1504, 1510, 1534, 1536, 1576, 1633, 1643, 1654, 1752, 1765, 3003, 3011, 3014, 3031, 3034, 3050, 3050, 3064, 3098, 3118, 3131, 3134, 3166, 3186, 3196, 3210, 3252, 3451, 3556, 3588, 3722
Zero-point energy: 934.5 kJ/mol
Entropy at 298.15 K (vibrations below 60 cm^-1 counted as 60): 620.8 J/(mol K)
Rotational constants (GHz): 0.595, 0.141, 0.118

CC(=O)O[C@@H](CN)CC#N, C6H10N2O2

Frequencies (harmonic, cm-1): 50, 55, 82, 94, 108, 160, 213, 248, 288, 310, 367, 385, 430, 541, 600, 619, 666, 832, 846, 904, 960, 973, 980, 1022, 1065, 1074, 1099, 1149, 1221, 1232, 1278, 1312, 1339, 1383, 1408, 1418, 1439, 1472, 1481, 1488, 1507, 1658, 1805, 2299, 3013, 3068, 3084, 3096, 3100, 3142, 3143, 3184, 3522, 3610
Zero-point energy: 429.6 kJ/mol
Entropy at 298.15 K (vibrations below 60 cm^-1 counted as 60): 442.6 J/(mol K)
Rotational constants (GHz): 2.014, 0.856, 0.656